Computed electron affinities of radicals (gas phase, 298.15 K, ±0.5 kcal/mol)

radical: anion; electron affinity (kcal/mol)
- CN(C)C(=O)[C]1CO1: CN(C)C(=O)[C-]1CO1; 31.0
- COc1ccc(C(=O)[C]2CO2)cc1: COc1ccc(C(=O)[C-]2CO2)cc1; 38.5
- CSC(=O)[C]1CO1: CSC(=O)[C-]1CO1; 41.0
- CS(=O)(=O)C(=O)[C]1CO1: CS(=O)(=O)C(=O)[C-]1CO1; 59.7
- [CH2]S(=O)(=O)C(=O)C1CO1: [CH2-]S(=O)(=O)C(=O)C1CO1; 65.8